Calculated geometry (isolated molecules, Å, at the energy minimum)

CS/C=C\c1cccs1, C7H8S2

Rotational constants (GHz): 3.561, 0.579, 0.499

17
C7H8S2
C -2.156 0.633 2.816
H 0.600 1.476 -0.412
H -2.311 1.630 3.220
H 2.907 -0.158 -3.695
H -0.211 -2.417 -0.219
C 0.995 0.725 -1.076
C 2.249 -0.095 -2.846
H -1.486 -1.543 1.543
C 1.884 1.017 -2.142
S 1.513 -1.502 -2.216
S -1.020 0.811 1.431
H 2.236 2.010 -2.374
H -1.725 -0.001 3.587
C -0.160 -1.346 -0.066
C 0.691 -0.615 -0.982
H -3.109 0.230 2.484
C -0.897 -0.857 0.948

COC(=O)[C@H]1CCCC[C@H]1S(=O)(=O)c1ccccc1C, C15H20O4S

Rotational constants (GHz): 0.464, 0.275, 0.225

40
C15H20O4S
H 2.005 2.506 2.642
C -3.365 1.190 -1.800
C -3.308 -1.127 -0.869
C -1.885 0.818 0.033
O 2.660 0.152 1.690
C 1.984 0.640 0.821
H -3.433 3.186 -2.573
H 3.524 2.555 1.726
H 2.106 -3.851 0.826
H 3.413 -2.748 -1.006
C 1.680 -3.030 0.249
H -0.776 2.505 0.722
C -2.063 3.020 -0.930
H 0.762 0.610 -0.901
H -3.850 -1.354 0.046
O -2.030 -1.168 1.734
O 1.844 1.964 0.652
C -1.506 2.158 0.006
C -2.830 0.299 -0.869
C -2.992 2.529 -1.836
C 0.163 -1.065 0.313
C 2.456 2.749 1.683
C 0.734 -2.220 1.134
H -3.962 -1.291 -1.723
H -2.488 -1.840 -0.927
O -0.430 0.676 2.183
C 1.238 -0.126 -0.254
C 2.790 -2.160 -0.330
S -1.092 -0.195 1.253
H 1.675 -1.324 -1.970
H -4.095 0.821 -2.508
H 3.022 -0.323 -1.456
H 2.264 3.782 1.416
H 3.428 -1.804 0.478
H -0.085 -2.840 1.494
H 1.269 -1.824 1.997
H 1.105 -3.479 -0.567
H -1.770 4.059 -0.950
H -0.384 -1.481 -0.539
C 2.220 -0.967 -1.091

COC(=O)[C@H]1CCCC[C@@H]1S(=O)(=O)c1ccccc1C, C15H20O4S

Rotational constants (GHz): 0.606, 0.206, 0.186

40
C15H20O4S
H 1.749 -0.579 1.591
C 0.342 0.001 0.069
H 5.737 -1.630 -0.354
C -2.865 -1.265 0.477
O 2.170 -1.624 -1.187
H 0.334 2.883 -0.177
C 4.735 -1.766 -0.743
C 2.323 2.136 -0.476
C 0.876 2.306 -0.926
H 2.897 1.632 -1.261
H -4.974 1.878 -0.496
C -4.883 -0.270 -0.457
C 0.200 0.951 -1.123
C -4.128 -1.382 -0.104
H 0.659 0.439 -1.971
H 4.421 -2.802 -0.650
H -1.889 -2.531 1.915
H -2.726 2.139 0.541
H 0.832 2.859 -1.864
C -2.119 -2.516 0.853
S -0.796 0.362 1.407
H 0.053 -1.003 -0.241
O 3.896 -0.919 0.052
H -4.527 -2.373 -0.277
C -3.136 1.159 0.342
C -2.384 0.038 0.687
C 1.769 -0.063 0.626
O -0.742 1.765 1.717
H 3.419 1.211 1.150
H -5.858 -0.405 -0.905
H -0.856 1.077 -1.369
H 1.838 1.845 1.595
O -0.549 -0.594 2.451
C 2.601 -0.948 -0.285
H -2.719 -3.387 0.601
H 4.683 -1.471 -1.788
C 2.392 1.325 0.812
H -1.171 -2.599 0.322
H 2.787 3.111 -0.324
C -4.391 1.008 -0.231

O[C@H]1[C@H]2CCCO[C@](O)(OCCc3ccccc3)C[C@]12O, C16H22O5

Rotational constants (GHz): 0.911, 0.118, 0.113

43
C16H22O5
C 0.803 1.454 1.605
H -2.724 3.113 2.246
O 0.377 1.054 0.301
H 1.041 -1.202 -0.434
H 4.085 -4.671 -2.116
C -1.906 1.563 -0.355
H 0.663 4.950 1.515
H -1.016 -2.707 -2.107
H 3.144 -6.718 -1.089
C 3.042 -4.706 -1.834
H -2.901 1.120 -0.399
C 1.308 2.893 1.607
H -0.686 -4.814 -0.849
O -1.360 -0.171 1.252
H -2.294 5.650 1.468
H 0.751 -6.782 -0.455
H 2.642 -2.707 -2.506
H -2.459 4.426 -0.761
C 2.514 -5.856 -1.257
C -0.912 0.491 0.111
H -0.181 3.581 -0.520
C 2.228 -3.599 -2.053
H 1.920 3.028 2.501
H -1.609 1.869 -1.356
C 0.878 -3.624 -1.704
O -2.224 2.369 1.885
C 0.012 -2.410 -1.898
H 0.365 -1.823 -2.746
C -2.128 4.165 0.236
C 0.207 3.960 1.585
C 0.026 -1.537 -0.658
H -0.356 3.924 2.519
H -0.359 -2.087 0.203
H 0.006 1.332 2.333
H 1.618 0.788 1.895
C 1.170 -5.891 -0.902
O -0.804 -0.411 -0.928
C -0.704 3.698 0.421
O -2.789 4.854 1.264
H -1.865 0.460 1.778
H 1.968 3.026 0.747
C 0.361 -4.782 -1.124
C -1.848 2.730 0.576

CP(C)c1ccccc1OC(F)(F)F, C9H10F3OP

Rotational constants (GHz): 0.796, 0.536, 0.368

24
C9H10F3OP
H -0.892 3.316 -1.834
H 0.791 2.966 -1.464
H -0.125 1.884 -2.542
C 2.297 -1.094 -0.957
F -1.980 -0.297 3.384
C 2.021 -2.117 -0.059
C -0.819 -0.616 2.841
H -2.996 1.630 -1.096
F -0.379 -1.730 3.437
C 0.350 0.147 -0.195
O -1.020 -0.785 1.518
C 1.466 0.020 -1.027
H -2.054 0.310 -1.823
F 0.061 0.341 3.108
H 1.694 0.800 -1.739
C -0.181 2.511 -1.651
C 0.122 -0.890 0.709
H -2.714 0.147 -0.180
H 0.672 -2.808 1.477
H 2.656 -2.990 -0.012
P -0.766 1.601 -0.170
C -2.274 0.838 -0.895
H 3.155 -1.163 -1.610
C 0.916 -2.022 0.780